# Calculated conformers of O=C(O)[C@@H]1CS[C@@H]2C[C@@H](CCO)SC[C@H]2C1 (gas phase, atoms numbered as in the SMILES, hydrogens last, ±0.4 kJ/mol)

| conformer | shape | relative energy (kJ/mol) |
| --- | --- | --- |
| 1 | O1-C2-O3-H17 1°; O1-C2-C4-C5 -35°; C8-C9-C10-C11 -164°; C9-C10-C11-O12 61°; C10-C11-O12-H29 69°; C2 on C4 axial; C8 on C7 equatorial; C14 on C15 equatorial; S6 on C7 equatorial; C10 on C9 axial; C16 on C15 equatorial | 0.00 |
| 2 | O1-C2-O3-H17 0°; O1-C2-C4-C5 -34°; C8-C9-C10-C11 -55°; C9-C10-C11-O12 -173°; C10-C11-O12-H29 -177°; C2 on C4 axial; C8 on C7 equatorial; C14 on C15 equatorial; S6 on C7 equatorial; C10 on C9 axial; C16 on C15 equatorial | 4.42 |
| 3 | O1-C2-O3-H17 -1°; O1-C2-C4-C5 137°; C8-C9-C10-C11 52°; C9-C10-C11-O12 60°; C10-C11-O12-H29 44°; C2 on C4 axial; C8 on C7 equatorial; C14 on C15 equatorial; S6 on C7 equatorial; C10 on C9 axial; C16 on C15 equatorial | 9.00 |
| 4 | O1-C2-O3-H17 1°; O1-C2-C4-C5 -36°; C8-C9-C10-C11 89°; C9-C10-C11-O12 -71°; C10-C11-O12-H29 -169°; C2 on C4 axial; C8 on C7 equatorial; C14 on C15 equatorial; S6 on C7 equatorial; C10 on C9 axial; C16 on C15 equatorial | 12.64 |
| 5 | O1-C2-O3-H17 0°; O1-C2-C4-C5 -33°; C8-C9-C10-C11 42°; C9-C10-C11-O12 67°; C10-C11-O12-H29 169°; C2 on C4 axial; C8 on C7 equatorial; C14 on C15 equatorial; S6 on C7 equatorial; C10 on C9 axial; C16 on C15 equatorial | 17.07 |